Bond dissociation enthalpies, calculated (isolated molecules, 298.15 K, from a machine-learned potential, ±0.02 eV)

C=CC(=C)C1CCC1:

bond	radicals formed	bond dissociation enthalpy (eV)
C-H	C=CC(=C)[C]1CCC1 + [H] (hydrogen atom)	3.770
C-C	C=[C]C=C + [CH]1CCC1	4.012
C-H	C=CC(=C)C1[CH]CC1 + [H] (hydrogen atom)	4.343
C-H	C=CC(=C)C1C[CH]C1 + [H] (hydrogen atom)	4.357
C-H	C=[C]C(=C)C1CCC1 + [H] (hydrogen atom)	4.414
C-H	[CH]=CC(=C)C1CCC1 + [H] (hydrogen atom)	4.812
C-C	[CH]=C (vinyl radical) + C=[C]C1CCC1	4.863
C-H	[CH]=C(C=C)C1CCC1 + [H] (hydrogen atom)	4.871

COC1CCCC(O)C1:

bond	radicals formed	bond dissociation enthalpy (eV)
C-O	[CH3] (methyl radical) + [O]C1CCCC(O)C1	3.581
C-O	C[O] (methoxy radical) + OC1C[CH]CCC1	3.739
C-H	COC1CCC[C](O)C1 + [H] (hydrogen atom)	4.076
C-H	CO[C]1CCCC(O)C1 + [H] (hydrogen atom)	4.121
C-H	[CH2]OC1CCCC(O)C1 + [H] (hydrogen atom)	4.141
C-O	COC1C[CH]CCC1 + [OH] (hydroxyl radical)	4.145
C-H	COC1[CH]CCC(O)C1 + [H] (hydrogen atom)	4.244
C-H	COC1C[CH]CC(O)C1 + [H] (hydrogen atom)	4.292
C-H	COC1CC[CH]C(O)C1 + [H] (hydrogen atom)	4.327
C-H	COC1[CH]C(O)CCC1 + [H] (hydrogen atom)	4.353
O-H	COC1CCCC([O])C1 + [H] (hydrogen atom)	4.592

CC(C)(C)C=CBr:

bond	radicals formed	bond dissociation enthalpy (eV)
C-C	[CH3] (methyl radical) + C[C](C)C=CBr	3.147
C-Br	[CH]=CC(C)(C)C + [Br] (bromine atom)	3.474
C-C	C[C](C)C (tert-butyl radical) + [CH]=CBr	4.217
C-H	[CH2]C(C)(C)C=CBr + [H] (hydrogen atom)	4.441
C-H	CC(C)(C)[C]=CBr + [H] (hydrogen atom)	4.598
C-H	CC(C)(C)C=[C]Br + [H] (hydrogen atom)	4.698

C=CC(CO)CCCO:

bond	radicals formed	bond dissociation enthalpy (eV)
C-C	C=C[CH]CCCO + [CH2]O	3.049
C-C	C=C[CH]CO + [CH2]CCO	3.255
C-H	C=C[C](CO)CCCO + [H] (hydrogen atom)	3.573
C-C	[CH2]CC(C=C)CO + [CH2]O	3.668
C-C	[CH2]C(C=C)CO + [CH2]CO	3.822
C-H	C=CC(CO)CC[CH]O + [H] (hydrogen atom)	4.042
C-H	C=CC([CH]O)CCCO + [H] (hydrogen atom)	4.055
C-O	[CH2]CCC(C=C)CO + [OH] (hydroxyl radical)	4.057
C-O	[CH2]C(C=C)CCCO + [OH] (hydroxyl radical)	4.084
C-H	C=CC(CO)C[CH]CO + [H] (hydrogen atom)	4.211
C-C	[CH]=C (vinyl radical) + OC[CH]CCCO	4.220
C-H	C=CC([CH]CCO)CO + [H] (hydrogen atom)	4.253
O-H	C=CC(CO)CCC[O] + [H] (hydrogen atom)	4.463
O-H	C=CC(C[O])CCCO + [H] (hydrogen atom)	4.540
C-H	C=[C]C(CO)CCCO + [H] (hydrogen atom)	4.646
C-H	[CH]=CC(CO)CCCO + [H] (hydrogen atom)	4.818

CC1CCCCCC1O:

bond	radicals formed	bond dissociation enthalpy (eV)
C-C	[CH3] (methyl radical) + OC1[CH]CCCCC1	3.765
C-H	CC1CCCCC[C]1O + [H] (hydrogen atom)	4.013
C-O	CC1[CH]CCCCC1 + [OH] (hydroxyl radical)	4.057
C-H	C[C]1CCCCCC1O + [H] (hydrogen atom)	4.146
C-H	CC1C[CH]CCCC1O + [H] (hydrogen atom)	4.182
C-H	CC1CCC[CH]CC1O + [H] (hydrogen atom)	4.187
C-H	CC1CC[CH]CCC1O + [H] (hydrogen atom)	4.196
C-H	CC1CCCC[CH]C1O + [H] (hydrogen atom)	4.202
C-H	CC1[CH]CCCCC1O + [H] (hydrogen atom)	4.228
C-H	[CH2]C1CCCCCC1O + [H] (hydrogen atom)	4.400
O-H	CC1CCCCCC1[O] + [H] (hydrogen atom)	4.562

C1CNC2CSCC2C1:

bond	radicals formed	bond dissociation enthalpy (eV)
C-H	C1CN[C]2CSCC2C1 + [H] (hydrogen atom)	3.956
C-H	[CH]1SCC2CCCNC12 + [H] (hydrogen atom)	4.000
C-H	[CH]1SCC2NCCCC12 + [H] (hydrogen atom)	4.005
C-H	[CH]1CCC2CSCC2N1 + [H] (hydrogen atom)	4.008
N-H	C1C[N]C2CSCC2C1 + [H] (hydrogen atom)	4.121
C-H	C1CNC2CSC[C]2C1 + [H] (hydrogen atom)	4.241
C-H	[CH]1CCNC2CSCC12 + [H] (hydrogen atom)	4.282
C-H	[CH]1CNC2CSCC2C1 + [H] (hydrogen atom)	4.348

C#CC1CCCC1F:

bond	radicals formed	bond dissociation enthalpy (eV)
C-H	C#C[C]1CCCC1F + [H] (hydrogen atom)	3.756
C-H	C#CC1C[CH]CC1F + [H] (hydrogen atom)	4.217
C-H	C#CC1CC[CH]C1F + [H] (hydrogen atom)	4.244
C-H	C#CC1[CH]CCC1F + [H] (hydrogen atom)	4.264
C-H	C#CC1CCC[C]1F + [H] (hydrogen atom)	4.345
C-F	C#CC1[CH]CCC1 + [F] (fluorine atom)	4.932
C-C	[C]#C + FC1[CH]CCC1	5.302
C-H	[C]#CC1CCCC1F + [H] (hydrogen atom)	5.777

CCC(O)C(=O)OC:

bond	radicals formed	bond dissociation enthalpy (eV)
C-C	[CH2]C (ethyl radical) + COC(=O)[CH]O	3.284
C-H	CC[C](O)C(=O)OC + [H] (hydrogen atom)	3.600
C-O	CCC(O)C([O])=O + [CH3] (methyl radical)	3.908
C-O	CC[CH]C(=O)OC + [OH] (hydroxyl radical)	3.927
C-C	[CH3] (methyl radical) + [CH2]C(O)C(=O)OC	3.955
C-C	CC[CH]O + CO[C]=O	3.957
C-H	[CH2]OC(=O)C(O)CC + [H] (hydrogen atom)	4.332
C-H	C[CH]C(O)C(=O)OC + [H] (hydrogen atom)	4.340
C-H	[CH2]CC(O)C(=O)OC + [H] (hydrogen atom)	4.402
C-O	CCC(O)[C]=O + C[O] (methoxy radical)	4.411
O-H	CCC([O])C(=O)OC + [H] (hydrogen atom)	4.781